Conformers of CC(=O)O/N=C/c1cccs1 (computed, gas phase, atoms numbered as in the SMILES, hydrogens last, from a machine-learned potential, ±0.1 kcal/mol)

| conformer | shape | energy above the lowest (kcal/mol) |
| --- | --- | --- |
| 1 | C1-C2-O4-N5 0°; C2-O4-N5-C6 -179°; N5-C6-C7-C8 180° | 0.00 |
| 2 | C1-C2-O4-N5 -180°; C2-O4-N5-C6 180°; N5-C6-C7-C8 -180° | 0.40 |
| 3 | C1-C2-O4-N5 179°; C2-O4-N5-C6 179°; N5-C6-C7-C8 179° | 0.63 |
| 4 | C1-C2-O4-N5 -180°; C2-O4-N5-C6 -180°; N5-C6-C7-C8 0° | 1.51 |
| 5 | C1-C2-O4-N5 0°; C2-O4-N5-C6 180°; N5-C6-C7-C8 0° | 1.53 |